# Isomers, computed (gas phase, 298.15 K, ±1.2 kJ/mol)

## C20H35NOS2

isomer,enthalpy above the lowest of these (kJ/mol)
O=C(N[C@H]1CC[C@H]1CCC[C@@H]1CCCCSCC1)[C@@H]1CCCCS1,0
O=C(N[C@H]1CC[C@H]1CCC[C@H]1CCCCSCC1)[C@@H]1CCCCS1,9
O=C(N[C@H]1CC[C@@H]1CCC[C@H]1CCCCSCC1)[C@H]1CCCCS1,11
O=C(N[C@H]1CC[C@H]1CCC[C@H]1CCCCSCC1)[C@H]1CCCCS1,11

## C8H15N5O

isomer,enthalpy above the lowest of these (kJ/mol)
CO[C@H]1C[C@@H]([C@@H](C)n2ncnn2)CN1,0
CO[C@H]1C[C@@H]([C@H](C)n2ncnn2)CN1,2
CO[C@H]1C[C@H]([C@@H](C)n2ncnn2)CN1,3
CO[C@H]1C[C@H]([C@H](C)n2ncnn2)CN1,3